# Electron affinities of radicals (calculated, isolated molecules, 298.15 K, from a machine-learned potential, ±0.02 eV)

radical	anion	electron affinity (eV)
COC[C]1CCC(N)C1=O	COC[C-]1CCC(N)C1=O	2.101
COCC1CC[C](N)C1=O	COCC1CC[C-](N)C1=O	1.190
COCC1CCC([NH])C1=O	COCC1CCC([NH-])C1=O	1.556
[CH2]S(=O)(=O)C=CP	[CH2-]S(=O)(=O)C=CP	2.514
CP(C)C1C[C]1C#N	CP(C)C1C[C-]1C#N	1.973
[NH]CCPc1ccncc1	[NH-]CCPc1ccncc1	1.539